## Computed conformers (gas phase, atoms numbered as in the SMILES, hydrogens last, machine-learned potential, ±0.1 kcal/mol)

### C[C@@H]1CC[C@@H](F)C1=O

| conformer | shape | relative energy (kcal/mol) |
| --- | --- | --- |
| 1 | differs in other angles | 0.00 |
| 2 | differs in other angles | 0.88 |

### FC[C@@H](Br)CCl

| conformer | shape | relative energy (kcal/mol) |
| --- | --- | --- |
| 1 | F1-C2-C3-Br4 -66°; C2-C3-C5-Cl6 65° | 0.00 |
| 2 | F1-C2-C3-Br4 176°; C2-C3-C5-Cl6 172° | 0.74 |
| 3 | F1-C2-C3-Br4 65°; C2-C3-C5-Cl6 66° | 0.75 |
| 4 | F1-C2-C3-Br4 -69°; C2-C3-C5-Cl6 169° | 2.20 |
| 5 | F1-C2-C3-Br4 170°; C2-C3-C5-Cl6 72° | 2.36 |

### O=C(O)/C=N/Cc1ccc(Cl)cc1

| conformer | shape | relative energy (kcal/mol) |
| --- | --- | --- |
| 1 | O1-C2-O3-H14 180°; O1-C2-C4-N5 179°; C4-N5-C6-C7 -119°; N5-C6-C7-C8 -81°; hydrogen bond O3-H···N5 2.05 Å | 0.00 |
| 2 | O1-C2-O3-H14 -180°; O1-C2-C4-N5 -179°; C4-N5-C6-C7 122°; N5-C6-C7-C8 65°; hydrogen bond O3-H···N5 2.05 Å | 0.01 |
| 3 | O1-C2-O3-H14 -180°; O1-C2-C4-N5 -179°; C4-N5-C6-C7 119°; N5-C6-C7-C8 87°; hydrogen bond O3-H···N5 2.05 Å | 0.01 |
| 4 | O1-C2-O3-H14 -180°; O1-C2-C4-N5 180°; C4-N5-C6-C7 179°; N5-C6-C7-C8 -89°; hydrogen bond O3-H···N5 2.04 Å | 1.97 |
| 5 | O1-C2-O3-H14 0°; O1-C2-C4-N5 -179°; C4-N5-C6-C7 123°; N5-C6-C7-C8 50° | 2.54 |